Conformers, computed (isolated molecules, atoms numbered as in the SMILES, hydrogens last, ±0.1 kcal/mol):

OC[C@@H](O)/C=C/CF

conformer: shape, ΔE (kcal/mol)
1: H9-O1-C2-C3 -65°; O1-C2-C3-O4 -56°; C2-C3-O4-H13 37°; C2-C3-C5-C6 -120°; C5-C6-C7-F8 -4°; hydrogen bond O4-H···O1 2.24 Å, 0.00
2: H9-O1-C2-C3 -168°; O1-C2-C3-O4 59°; C2-C3-O4-H13 -47°; C2-C3-C5-C6 -120°; C5-C6-C7-F8 -2°; hydrogen bond O4-H···O1 2.23 Å, 0.22
3: H9-O1-C2-C3 -52°; O1-C2-C3-O4 61°; C2-C3-O4-H13 -168°; C2-C3-C5-C6 -107°; C5-C6-C7-F8 0°, 0.30
4: H9-O1-C2-C3 -50°; O1-C2-C3-O4 58°; C2-C3-O4-H13 -176°; C2-C3-C5-C6 120°; C5-C6-C7-F8 -122°, 0.33
5: H9-O1-C2-C3 55°; O1-C2-C3-O4 -60°; C2-C3-O4-H13 169°; C2-C3-C5-C6 127°; C5-C6-C7-F8 -123°, 0.45

OC[C@@H](O)/C=C\F

1: H8-O1-C2-C3 55°; O1-C2-C3-O4 -60°; C2-C3-O4-H12 170°; C2-C3-C5-C6 130°, 0.00
2: H8-O1-C2-C3 -50°; O1-C2-C3-O4 58°; C2-C3-O4-H12 -173°; C2-C3-C5-C6 120°, 0.02
3: H8-O1-C2-C3 -166°; O1-C2-C3-O4 57°; C2-C3-O4-H12 -47°; C2-C3-C5-C6 99°; hydrogen bond O4-H···O1 2.22 Å, 0.66
4: H8-O1-C2-C3 -84°; O1-C2-C3-O4 -55°; C2-C3-O4-H12 45°; C2-C3-C5-C6 2°; hydrogen bond O4-H···O1 2.27 Å, 0.68
5: H8-O1-C2-C3 168°; O1-C2-C3-O4 -59°; C2-C3-O4-H12 47°; C2-C3-C5-C6 116°; hydrogen bond O4-H···O1 2.24 Å, 1.44

OC/C=C/[C@@H](O)Br

1: H8-O1-C2-C3 65°; O1-C2-C3-C4 5°; C3-C4-C5-O6 -1°; C4-C5-O6-H14 -178°, 0.00
2: H8-O1-C2-C3 -59°; O1-C2-C3-C4 121°; C3-C4-C5-O6 130°; C4-C5-O6-H14 178°, 0.45
3: H8-O1-C2-C3 58°; O1-C2-C3-C4 -125°; C3-C4-C5-O6 4°; C4-C5-O6-H14 55°, 0.49
4: H8-O1-C2-C3 65°; O1-C2-C3-C4 5°; C3-C4-C5-O6 129°; C4-C5-O6-H14 177°, 0.68
5: H8-O1-C2-C3 172°; O1-C2-C3-C4 128°; C3-C4-C5-O6 132°; C4-C5-O6-H14 179°, 1.46